# Computed conformers (isolated molecules, atoms numbered as in the SMILES, hydrogens last, ±0.4 kJ/mol)

## O/N=C/[C@]12CCCN[C@H](NCn3nc4ccncc4n3)[C@H]1CC2

conformer: shape, relative energy (kJ/mol)
1: H24-O1-N2-C3 179°; N2-C3-C4-C5 -109°; N8-C9-N10-C11 66°; C9-N10-C11-N12 58°; N10-C11-N12-N13 58°, 0.0
2: H24-O1-N2-C3 179°; N2-C3-C4-C5 -108°; N8-C9-N10-C11 66°; C9-N10-C11-N12 59°; N10-C11-N12-N13 -118°, 0.6
3: H24-O1-N2-C3 180°; N2-C3-C4-C5 -117°; N8-C9-N10-C11 66°; C9-N10-C11-N12 -74°; N10-C11-N12-N13 96°, 5.5
4: H24-O1-N2-C3 -180°; N2-C3-C4-C5 125°; N8-C9-N10-C11 78°; C9-N10-C11-N12 -64°; N10-C11-N12-N13 97°, 6.6
5: H24-O1-N2-C3 -180°; N2-C3-C4-C5 -123°; N8-C9-N10-C11 82°; C9-N10-C11-N12 -63°; N10-C11-N12-N13 -80°, 11.7

## O/N=C/[C@]12CCCN[C@@H](NCn3nc4ccncc4n3)[C@H]1CC2

1: H24-O1-N2-C3 179°; N2-C3-C4-C5 -4°; N8-C9-N10-C11 -146°; C9-N10-C11-N12 -59°; N10-C11-N12-N13 -74°, 0.0
2: H24-O1-N2-C3 180°; N2-C3-C4-C5 -5°; N8-C9-N10-C11 -151°; C9-N10-C11-N12 -61°; N10-C11-N12-N13 -69°, 0.0
3: H24-O1-N2-C3 180°; N2-C3-C4-C5 -6°; N8-C9-N10-C11 -85°; C9-N10-C11-N12 58°; N10-C11-N12-N13 -101°, 2.5
4: H24-O1-N2-C3 179°; N2-C3-C4-C5 -117°; N8-C9-N10-C11 -90°; C9-N10-C11-N12 56°; N10-C11-N12-N13 -98°, 4.9
5: H24-O1-N2-C3 180°; N2-C3-C4-C5 -125°; N8-C9-N10-C11 -85°; C9-N10-C11-N12 58°; N10-C11-N12-N13 -102°, 6.4

## COc1ccc(C[C@](N)(O)OC)cc1

1: C1-O2-C3-C4 179°; C5-C6-C7-C8 77°; C6-C7-C8-N9 50°; C7-C8-N9-H22 68°; C7-C8-O10-H24 155°, 0.0
2: C1-O2-C3-C4 179°; C5-C6-C7-C8 81°; C6-C7-C8-N9 172°; C7-C8-N9-H22 46°; C7-C8-O10-H24 -46°, 1.9
3: C1-O2-C3-C4 2°; C5-C6-C7-C8 -80°; C6-C7-C8-N9 -55°; C7-C8-N9-H22 62°; C7-C8-O10-H24 160°, 2.2
4: C1-O2-C3-C4 179°; C5-C6-C7-C8 -96°; C6-C7-C8-N9 174°; C7-C8-N9-H22 -52°; C7-C8-O10-H24 -56°, 3.6
5: C1-O2-C3-C4 -180°; C5-C6-C7-C8 -75°; C6-C7-C8-N9 -57°; C7-C8-N9-H22 166°; C7-C8-O10-H24 88°, 4.8

## NC(=O)N[C@H](Cc1ccccc1)C(=O)O

1: H16-N1-C2-O3 154°; N1-C2-N4-C5 176°; C2-N4-C5-C6 -158°; N4-C5-C6-C7 -44°; C5-C6-C7-C8 -81°; hydrogen bond O15-H···O3 1.72 Å, 0.0
2: H16-N1-C2-O3 -153°; N1-C2-N4-C5 172°; C2-N4-C5-C6 -67°; N4-C5-C6-C7 -59°; C5-C6-C7-C8 -92°, 0.9
3: H16-N1-C2-O3 -151°; N1-C2-N4-C5 -164°; C2-N4-C5-C6 52°; N4-C5-C6-C7 53°; C5-C6-C7-C8 -102°; hydrogen bond O15-H···O3 1.69 Å, 4.5
4: H16-N1-C2-O3 10°; N1-C2-N4-C5 -179°; C2-N4-C5-C6 -160°; N4-C5-C6-C7 162°; C5-C6-C7-C8 -85°; hydrogen bond O15-H···O3 1.78 Å, 7.1
5: H16-N1-C2-O3 -16°; N1-C2-N4-C5 -168°; C2-N4-C5-C6 -158°; N4-C5-C6-C7 -58°; C5-C6-C7-C8 -85°, 9.5

## CC(=O)CCC[C@H](Cl)P(C)C

1: C1-C2-C4-C5 -172°; C2-C4-C5-C6 72°; C4-C5-C6-C7 -176°; C5-C6-C7-Cl8 -62°; C6-C7-P9-C10 175°, 0.0
2: C1-C2-C4-C5 -173°; C2-C4-C5-C6 72°; C4-C5-C6-C7 -177°; C5-C6-C7-Cl8 -175°; C6-C7-P9-C10 64°, 0.0
3: C1-C2-C4-C5 -77°; C2-C4-C5-C6 -52°; C4-C5-C6-C7 -54°; C5-C6-C7-Cl8 -60°; C6-C7-P9-C10 -71°, 1.9
4: C1-C2-C4-C5 -175°; C2-C4-C5-C6 71°; C4-C5-C6-C7 -173°; C5-C6-C7-Cl8 -62°; C6-C7-P9-C10 -171°, 2.0
5: C1-C2-C4-C5 179°; C2-C4-C5-C6 178°; C4-C5-C6-C7 -179°; C5-C6-C7-Cl8 -65°; C6-C7-P9-C10 73°, 2.4

## CCO[C@]1(S)CNCC[C@]1(CF)N(C)C

1: C1-C2-O3-C4 -165°; C2-O3-C4-S5 71°; O3-C4-S5-H21 -150°; C9-C10-C11-F12 -65°; C9-C10-N13-C14 35°; O3 on C4 equatorial; S5 on C4 axial; C11 on C10 equatorial; N13 on C10 axial, 0.0
2: C1-C2-O3-C4 -167°; C2-O3-C4-S5 74°; O3-C4-S5-H21 -151°; C9-C10-C11-F12 -167°; C9-C10-N13-C14 70°; O3 on C4 equatorial; S5 on C4 axial; C11 on C10 equatorial; N13 on C10 axial, 13.2
3: C1-C2-O3-C4 -178°; C2-O3-C4-S5 -25°; O3-C4-S5-H21 78°; C9-C10-C11-F12 -44°; C9-C10-N13-C14 -34°; O3 on C4 axial; S5 on C4 equatorial; C11 on C10 axial; N13 on C10 equatorial, 20.7
4: C1-C2-O3-C4 105°; C2-O3-C4-S5 65°; O3-C4-S5-H21 29°; C9-C10-C11-F12 -169°; C9-C10-N13-C14 -162°; O3 on C4 equatorial; S5 on C4 axial; C11 on C10 equatorial; N13 on C10 axial, 24.0
5: C1-C2-O3-C4 180°; C2-O3-C4-S5 60°; O3-C4-S5-H21 59°; C9-C10-C11-F12 -50°; C9-C10-N13-C14 -174°, 27.3